Isomers (calculated, gas phase, 298.15 K)

**C14H25N3O2 (±3 kJ/mol)**

isomer	relative enthalpy (kJ/mol)
CNC(=O)[C@H]1C[C@@H](/C=N/O)C[C@H]2CC[C@@H](CN)[C@@H]2C1	106
CC[C@H](C(C)(C)C)C(C)(C)c1nnc(OC)c(O)n1	103
C[C@H](N)[C@H]1C[C@@H]2NCCCC[C@]2(C#N)CCC1(O)O	0

**C9H10O2 (±0.9 kJ/mol)**

isomer	relative enthalpy (kJ/mol)
C=C/C=C(\C=O)C(=O)C1CC1	4
C=C/C=C(/C=O)C(=O)C1CC1	0